**Conformers of O=C(O)CC/C(O)=C/C1CC1, calculated (isolated molecules, atoms numbered as in the SMILES, hydrogens last, ±0.004 eV)**

{"conformer": "1", "shape": "O1-C2-O3-H12 0°; O1-C2-C4-C5 3°; C2-C4-C5-C6 -178°; C4-C5-C6-O7 62°; C5-C6-O7-H17 178°", "relative_energy_ev": 0.000}
{"conformer": "2", "shape": "O1-C2-O3-H12 0°; O1-C2-C4-C5 -3°; C2-C4-C5-C6 -179°; C4-C5-C6-O7 61°; C5-C6-O7-H17 -177°", "relative_energy_ev": 0.000}
{"conformer": "3", "shape": "O1-C2-O3-H12 1°; O1-C2-C4-C5 26°; C2-C4-C5-C6 73°; C4-C5-C6-O7 67°; C5-C6-O7-H17 -176°", "relative_energy_ev": 0.001}
{"conformer": "4", "shape": "O1-C2-O3-H12 1°; O1-C2-C4-C5 26°; C2-C4-C5-C6 74°; C4-C5-C6-O7 67°; C5-C6-O7-H17 180°", "relative_energy_ev": 0.008}
{"conformer": "5", "shape": "O1-C2-O3-H12 0°; O1-C2-C4-C5 111°; C2-C4-C5-C6 -60°; C4-C5-C6-O7 -66°; C5-C6-O7-H17 172°", "relative_energy_ev": 0.009}